## Conformers (calculated, isolated molecules, atoms numbered as in the SMILES, hydrogens last, from a machine-learned potential, ±0.1 kcal/mol)

### O=C(O)CC(=O)OO

| conformer | shape | relative energy (kcal/mol) |
| --- | --- | --- |
| 1 | O1-C2-O3-H9 0°; O1-C2-C4-C5 8°; C2-C4-C5-O6 84°; C4-C5-O7-O8 179°; C5-O7-O8-H12 -1°; hydrogen bond O8-H···O6 1.86 Å | 0.00 |
| 2 | O1-C2-O3-H9 3°; O1-C2-C4-C5 -85°; C2-C4-C5-O6 -22°; C4-C5-O7-O8 178°; C5-O7-O8-H12 2°; hydrogen bond O8-H···O6 1.86 Å | 0.60 |
| 3 | O1-C2-O3-H9 1°; O1-C2-C4-C5 -159°; C2-C4-C5-O6 -102°; C4-C5-O7-O8 -178°; C5-O7-O8-H12 0°; hydrogen bond O8-H···O6 1.86 Å | 0.63 |

### CC(C)(C)[C@@H]1CC[C@@H](/C=N\c2ncsn2)C[C@@H]1[Si](C)(C)C

| conformer | shape | relative energy (kcal/mol) |
| --- | --- | --- |
| 1 | C1-C2-C5-C6 -70°; C7-C8-C9-N10 -114°; C9-N10-C11-N12 -111°; C16-C17-Si18-C19 -89°; C2 on C5 equatorial; C9 on C8 equatorial; Si18 on C17 axial | 0.00 |
| 2 | C1-C2-C5-C6 49°; C7-C8-C9-N10 -133°; C9-N10-C11-N12 -120°; C16-C17-Si18-C19 -88°; C2 on C5 equatorial; C9 on C8 equatorial; Si18 on C17 axial | 0.06 |
| 3 | C1-C2-C5-C6 -69°; C7-C8-C9-N10 36°; C9-N10-C11-N12 -110°; C16-C17-Si18-C19 -90°; C2 on C5 equatorial; C9 on C8 equatorial; Si18 on C17 axial | 3.55 |
| 4 | C1-C2-C5-C6 51°; C7-C8-C9-N10 94°; C9-N10-C11-N12 -79°; C16-C17-Si18-C19 144°; C2 on C5 equatorial; C9 on C8 equatorial; Si18 on C17 axial | 3.74 |
| 5 | C1-C2-C5-C6 -70°; C7-C8-C9-N10 32°; C9-N10-C11-N12 78°; C16-C17-Si18-C19 -89°; C2 on C5 equatorial; C9 on C8 equatorial; Si18 on C17 axial | 3.99 |

### CC(=O)[C@@H]1C[C@@H]2[C@@H](C[C@H]1[C@H](C)c1ccccn1)C[C@@H]2C#N

| conformer | shape | relative energy (kcal/mol) |
| --- | --- | --- |
| 1 | C1-C2-C4-C5 -53°; C8-C9-C10-C11 -53°; C9-C10-C12-C13 -122°; C2 on C4 axial; C19 on C6 equatorial; C18 on C7 equatorial; C10 on C9 axial | 0.00 |
| 2 | C1-C2-C4-C5 -89°; C8-C9-C10-C11 -52°; C9-C10-C12-C13 -128°; C2 on C4 axial; C19 on C6 equatorial; C18 on C7 equatorial; C10 on C9 axial | 0.03 |
| 3 | C1-C2-C4-C5 -102°; C8-C9-C10-C11 -53°; C9-C10-C12-C13 -127°; C2 on C4 axial; C19 on C6 equatorial; C18 on C7 equatorial; C10 on C9 axial | 0.09 |
| 4 | C1-C2-C4-C5 -152°; C8-C9-C10-C11 -46°; C9-C10-C12-C13 72°; C2 on C4 axial; C19 on C6 equatorial; C18 on C7 equatorial; C10 on C9 axial | 0.76 |
| 5 | C1-C2-C4-C5 -63°; C8-C9-C10-C11 -172°; C9-C10-C12-C13 -104°; C2 on C4 axial; C19 on C6 equatorial; C18 on C7 equatorial; C10 on C9 axial | 0.88 |

### CC(=O)[C@@H]1C[C@@H]2[C@H](C[C@@H]1[C@H](C)c1ccccn1)C[C@H]2C#N

| conformer | shape | relative energy (kcal/mol) |
| --- | --- | --- |
| 1 | C1-C2-C4-C5 -177°; C8-C9-C10-C11 -180°; C9-C10-C12-C13 -124° | 0.00 |
| 2 | C1-C2-C4-C5 -55°; C8-C9-C10-C11 -175°; C9-C10-C12-C13 -122° | 0.39 |
| 3 | C1-C2-C4-C5 -125°; C8-C9-C10-C11 175°; C9-C10-C12-C13 -120° | 0.73 |
| 4 | C1-C2-C4-C5 -22°; C8-C9-C10-C11 -176°; C9-C10-C12-C13 68° | 0.91 |
| 5 | C1-C2-C4-C5 -172°; C8-C9-C10-C11 180°; C9-C10-C12-C13 70° | 1.12 |

### C(=C\n1ccnc1)/[C@@H]1CN[C@@H]2CCCC[C@@H]12

| conformer | shape | relative energy (kcal/mol) |
| --- | --- | --- |
| 1 | C1-C2-N3-C4 -1°; C2-C1-C8-C9 -125°; N10 on C11 equatorial; C8 on C16 equatorial | 0.00 |
| 2 | C1-C2-N3-C4 -179°; C2-C1-C8-C9 -125°; N10 on C11 equatorial; C8 on C16 equatorial | 0.84 |
| 3 | C1-C2-N3-C4 -1°; C2-C1-C8-C9 117°; N10 on C11 equatorial; C8 on C16 equatorial | 1.46 |
| 4 | C1-C2-N3-C4 1°; C2-C1-C8-C9 -12°; N10 on C11 equatorial; C8 on C16 equatorial | 1.62 |
| 5 | C1-C2-N3-C4 -1°; C2-C1-C8-C9 -9°; N10 on C11 equatorial; C8 on C16 equatorial | 2.01 |

### C(=C\n1ccnc1)/[C@@H]1CN[C@@H]2CCCC[C@H]12

| conformer | shape | relative energy (kcal/mol) |
| --- | --- | --- |
| 1 | C1-C2-N3-C4 -3°; C2-C1-C8-C9 -122°; N10 on C11 axial; C8 on C16 equatorial | 0.00 |
| 2 | C1-C2-N3-C4 173°; C2-C1-C8-C9 -120°; N10 on C11 axial; C8 on C16 equatorial | 0.77 |
| 3 | C1-C2-N3-C4 -3°; C2-C1-C8-C9 -6°; N10 on C11 axial; C8 on C16 equatorial | 1.08 |
| 4 | C1-C2-N3-C4 176°; C2-C1-C8-C9 -5°; N10 on C11 axial; C8 on C16 equatorial | 1.88 |
| 5 | C1-C2-N3-C4 1°; C2-C1-C8-C9 153°; N10 on C11 axial; C8 on C16 equatorial | 2.42 |